**Calculated reaction enthalpies from bond strengths (isolated molecules, 298.15 K, bond dissociation enthalpies in kJ/mol, ±2 kJ/mol)**

CC(=O)C=CC(O)C(C)=O + hydrogen chloride (Cl) -> acetyl chloride (CC(=O)Cl) + CC(=O)C=CCO; broken C-C in CC(=O)C=CC(O)C(C)=O 263.0, Cl-H in hydrogen chloride (Cl) 431.1; formed C-Cl in acetyl chloride (CC(=O)Cl) 352.4, C-H in CC(=O)C=CCO 318.4; ΔH 694.1 - 670.8 = 23.3 kJ/mol